# Calculated isomers of C4H8N2O (isolated molecules, 298.15 K, from a machine-learned potential, ±1.4 kJ/mol)

isomer	enthalpy above the lowest of these (kJ/mol)
CCC(=N)C(N)=O	0
CC(=O)C(=N)CN	81
COCCC=[N+]=[N-]	268